# Enthalpies of isomers, computed (isolated molecules, 298.15 K, ±0.2 kcal/mol)

## C9H10O2S

{"isomer": "C[S@@](=O)/C=C/Oc1ccccc1", "enthalpy_above_the_lowest_of_these_kcal_per_mol": 0.0}
{"isomer": "C[S@@](=O)/C=C\\Oc1ccccc1", "enthalpy_above_the_lowest_of_these_kcal_per_mol": 2.0}

## C7H9NO3

{"isomer": "N#C[C@@H]1C(=O)OC[C@H]1CCO", "enthalpy_above_the_lowest_of_these_kcal_per_mol": 0.0}
{"isomer": "N#C[C@@H]1C(=O)OC[C@@H]1CCO", "enthalpy_above_the_lowest_of_these_kcal_per_mol": 0.0}